Calculated geometry (gas phase, Å, at the energy minimum)

21
C6H11NO3
O -0.417 0.759 -0.219
C -0.666 0.171 2.962
H -2.060 0.223 1.341
H 2.061 0.378 -1.503
C -1.452 -0.497 1.883
C -0.103 -0.404 -0.042
H -0.092 -0.474 3.616
H -1.203 2.141 2.465
O 0.077 1.198 -2.937
H 2.250 -1.232 -2.202
C -0.651 1.492 3.129
O -0.577 -1.173 0.957
H 1.369 0.040 -3.953
H 0.945 -2.043 -0.538
C 0.700 -0.055 -3.097
H -2.081 -1.289 2.280
H -0.030 -0.840 -3.326
H -0.251 1.244 -2.028
C 1.520 -0.488 -1.889
N 0.744 -1.103 -0.823
H -0.082 1.952 3.924
SMILES: C=CCOC(=O)NCCO

34
C10H13N7O2S2
N 0.091 1.510 -0.781
C -1.979 3.368 -3.021
H -0.868 -3.406 2.024
H -1.166 0.505 0.554
C 3.268 -3.309 0.946
C 2.251 -1.444 0.777
C 0.943 0.998 -1.582
C -0.801 2.468 -1.312
H 0.981 1.304 -2.627
O -2.951 -2.231 0.507
N 2.394 -3.274 1.969
N -1.842 -0.081 1.040
H -1.833 -2.240 2.961
N 1.942 -0.195 0.287
N 3.214 -2.221 0.201
C -1.038 -2.350 2.226
H 1.596 -0.981 -1.645
H 2.891 0.196 -1.546
H -2.734 5.052 -0.371
H -1.111 3.391 0.610
C 1.903 -0.051 -1.150
H 1.127 0.203 0.730
H -2.230 3.350 -4.073
C -1.368 3.391 -0.439
N -2.579 4.300 -2.283
C 1.702 -2.070 1.877
H 2.277 -3.963 2.690
S -1.653 -1.664 0.700
C -2.258 4.300 -0.986
S 0.434 -1.561 2.924
N -1.106 2.449 -2.609
H -2.801 0.205 0.912
H 3.932 -4.140 0.779
O -0.627 -1.809 -0.285
SMILES: NS(=O)(=O)CSc1[nH]cnc1NC/C=N/c1ccncn1

34
C10H13N7O2S2
N -2.286 -0.266 1.113
H 2.738 2.617 2.310
H -1.990 0.057 -1.080
H 0.185 -1.989 2.625
H 2.350 -2.725 -0.262
H 2.720 1.033 4.172
C -1.519 -1.302 1.493
H -1.805 -2.275 1.113
C 2.525 1.571 2.072
N -1.530 0.122 -4.656
N 1.718 1.528 0.884
C -1.684 0.518 -2.021
H 0.654 -1.790 -1.935
N 1.128 -1.269 -1.212
C 0.832 0.052 -0.906
S 0.003 1.155 -1.950
N 2.311 -0.774 0.594
H 3.486 1.100 1.860
H -2.250 0.009 -5.354
C 1.595 0.325 0.217
H 0.863 2.058 0.935
N 0.933 0.341 3.613
O -3.304 -1.007 -3.369
H -2.528 1.764 1.309
N -0.872 1.191 2.377
S -1.913 -0.701 -3.293
C -1.917 0.916 1.593
C -0.115 0.147 2.724
C 2.015 0.942 3.346
C 1.989 -1.712 -0.282
H -0.601 -0.079 -4.994
H -2.353 1.341 -2.266
O -0.949 -1.745 -3.088
C -0.426 -1.155 2.316
SMILES: NS(=O)(=O)CSc1[nH]cnc1NC/C=N\c1ccncn1